Calculated electron affinities of radicals (isolated molecules, 298.15 K, ±0.4 kcal/mol):

radical	anion	electron affinity (kcal/mol)
N#C[CH]C1C=C1	N#C[CH-]C1C=C1	32.8
N#C[CH]C1C=C1B(O)O	N#C[CH-]C1C=C1B(O)O	41.4
N#CCC1C=C1B([O])O	N#CCC1C=C1B([O-])O	77.5
N#C[CH]C1C=C1C1CC1	N#C[CH-]C1C=C1C1CC1	30.8
[NH]C(=O)C1=CC1	[NH-]C(=O)C1=CC1	69.7
[NH]C(=O)C1C=C1	[NH-]C(=O)C1C=C1	62.0
NC(=O)[C]1C=C1	NC(=O)[C-]1C=C1	15.3
[NH]C1=CC1	[NH-]C1=CC1	33.6
[NH]C1=CC1c1ccco1	[NH-]C1=CC1c1ccco1	43.0
[NH]CC1=CC1	[NH-]CC1=CC1	22.0
[NH]CC1=CC1O	[NH-]CC1=CC1O	33.9
NCC1=CC1[O]	NCC1=CC1[O-]	39.0
[NH]CC1C=C1	[NH-]CC1C=C1	15.7
NCC1C=C1B([O])O	NCC1C=C1B([O-])O	73.8
NCC1C=C1C([O])=O	NCC1C=C1C(=O)[O-]	90.2